# Computed bond strengths (gas phase, 298.15 K, some bonds left out, ±0.5 kcal/mol)

## SN1CCC(Cl)CC1

bond: radicals formed; bond dissociation enthalpy (kcal/mol)
C-H: SN1C[CH]C(Cl)CC1 + [H] (hydrogen atom); 99.4
C-H: SN1CC[C](Cl)CC1 + [H] (hydrogen atom); 96.8
C-H: SN1[CH]CC(Cl)CC1 + [H] (hydrogen atom); 93.8
C-Cl: SN1CC[CH]CC1 + [Cl] (chlorine atom); 85.7
S-H: [S]N1CCC(Cl)CC1 + [H] (hydrogen atom); 70.4
N-S: [SH] (sulfanyl radical) + ClC1CC[N]CC1; 63.1

## CSC(C)c1cn[nH]n1

C-H: CSC(C)c1[c]n[nH]n1 + [H] (hydrogen atom); 119.9
N-H: CSC(C)C1=N[N]N=C1 + [H] (hydrogen atom); 106.4
C-C: C[CH]SC + [c]1cn[nH]n1; 104.2
C-H: [CH2]C(SC)c1cn[nH]n1 + [H] (hydrogen atom); 101.5
C-H: [CH2]SC(C)c1cn[nH]n1 + [H] (hydrogen atom); 94.3
C-H: CS[C](C)c1cn[nH]n1 + [H] (hydrogen atom); 85.3
C-C: CS[CH]c1cn[nH]n1 + [CH3] (methyl radical); 75.9
C-S: [CH3] (methyl radical) + CC([S])c1cn[nH]n1; 75.8
C-S: C[S] + C[CH]c1cn[nH]n1; 62.7

## C=CCC(C=C)OC=Cc1ccc(C#N)cc1

C-C: C=CCC(C=C)OC=Cc1cc[c]cc1 + [C]#N; 135.3
C-C: [CH]=COC(C=C)CC=C + N#Cc1cc[c]cc1; 120.4
C-H: C=CCC(C=C)OC=Cc1c[c]c(C#N)cc1 + [H] (hydrogen atom); 114.1
C-H: C=CCC(C=C)OC=Cc1[c]cc(C#N)cc1 + [H] (hydrogen atom); 113.2
C-H: [CH]=CCC(C=C)OC=Cc1ccc(C#N)cc1 + [H] (hydrogen atom); 112.0
C-H: [CH]=CC(CC=C)OC=Cc1ccc(C#N)cc1 + [H] (hydrogen atom); 111.8
C-H: C=[C]C(CC=C)OC=Cc1ccc(C#N)cc1 + [H] (hydrogen atom); 109.2
C-H: C=CCC(C=C)O[C]=Cc1ccc(C#N)cc1 + [H] (hydrogen atom); 108.8
C-H: C=[C]CC(C=C)OC=Cc1ccc(C#N)cc1 + [H] (hydrogen atom); 108.4
C-H: C=CCC(C=C)OC=[C]c1ccc(C#N)cc1 + [H] (hydrogen atom); 105.2
C-O: C=CCC([O])C=C + [CH]=Cc1ccc(C#N)cc1; 102.7
C-C: [CH]=C (vinyl radical) + [CH2]C(C=C)OC=Cc1ccc(C#N)cc1; 102.1
C-C: C=CC[CH]OC=Cc1ccc(C#N)cc1 + [CH]=C (vinyl radical); 98.6
C-H: C=C[CH]C(C=C)OC=Cc1ccc(C#N)cc1 + [H] (hydrogen atom); 88.7
C-H: C=CC[C](C=C)OC=Cc1ccc(C#N)cc1 + [H] (hydrogen atom); 84.1
C-C: [CH2]C=C (allyl radical) + C=C[CH]OC=Cc1ccc(C#N)cc1; 60.6
C-O: C=C[CH]CC=C + N#Cc1ccc(C=C[O])cc1; 46.3

## c1occ2c1CCC2

C-H: [c]1occ2c1CCC2 + [H] (hydrogen atom); 119.2
C-H: [CH]1Cc2cocc2C1 + [H] (hydrogen atom); 97.3
C-H: [CH]1CCc2cocc21 + [H] (hydrogen atom); 88.5

## O=[N+]([O-])c1cnc(Cl)nc1

C-H: O=[N+]([O-])c1[c]nc(Cl)nc1 + [H] (hydrogen atom); 109.9
C-Cl: O=[N+]([O-])c1cn[c]nc1 + [Cl] (chlorine atom); 93.7
C-N: O=[N+][O-] + Clc1nc[c]cn1; 70.7

## NC(=O)c1cnc(Cl)o1

C-H: NC(=O)c1[c]nc(Cl)o1 + [H] (hydrogen atom); 120.7
C-C: N[C]=O + Clc1nc[c]o1; 110.4
C-N: [NH2] (amino radical) + O=[C]c1cnc(Cl)o1; 100.8
C-Cl: NC(=O)c1cn[c]o1 + [Cl] (chlorine atom); 99.4

## C=CC(OC=N)C(C)(C)C

C-H: [CH]=CC(OC=N)C(C)(C)C + [H] (hydrogen atom); 111.4
C-H: C=[C]C(OC=N)C(C)(C)C + [H] (hydrogen atom); 108.5
C-H: [CH2]C(C)(C)C(C=C)OC=N + [H] (hydrogen atom); 102.6
C-H: C=CC(O[C]=N)C(C)(C)C + [H] (hydrogen atom); 100.2
C-O: C=CC([O])C(C)(C)C + [CH]=N; 98.5
C-C: [CH]=C (vinyl radical) + CC(C)(C)[CH]OC=N; 98.4
N-H: C=CC(OC=[N])C(C)(C)C + [H] (hydrogen atom); 98.3
C-C: C=CC(OC=N)[C](C)C + [CH3] (methyl radical); 86.9
C-H: C=C[C](OC=N)C(C)(C)C + [H] (hydrogen atom); 86.3
C-C: C=C[CH]OC=N + C[C](C)C (tert-butyl radical); 71.1
C-O: C=C[CH]C(C)(C)C + N=C[O]; 67.8

## CC(=O)CC=C=CCN

N-H: CC(=O)CC=C=CC[NH] + [H] (hydrogen atom); 101.0
C-H: [CH2]C(=O)CC=C=CCN + [H] (hydrogen atom); 96.7
C-H: CC(=O)C[C]=C=CCN + [H] (hydrogen atom); 89.0
C-H: CC(=O)CC=C=[C]CN + [H] (hydrogen atom); 88.7
C-C: [CH3] (methyl radical) + NCC=C=CC[C]=O; 84.4
C-H: CC(=O)[CH]C=C=CCN + [H] (hydrogen atom); 81.1
C-H: CC(=O)CC=C=C[CH]N + [H] (hydrogen atom); 77.1
C-N: [CH2]C=C=CCC(C)=O + [NH2] (amino radical); 73.6
C-C: [CH2]C(C)=O + [CH]=C=CCN; 73.4
C-C: [CH]=C=CCC(C)=O + [CH2]N; 72.4
C-C: C[C]=O (acetyl radical) + [CH2]C=C=CCN; 70.4